**Bond strengths, calculated (isolated molecules, 298.15 K, machine-learned potential, ±2 kJ/mol)**

NC(=O)C(O)C(=O)CC1CCC1

bond	radicals formed	bond dissociation enthalpy (kJ/mol)
N-H	[NH]C(=O)C(O)C(=O)CC1CCC1 + [H]	484
O-H	NC(=O)C([O])C(=O)CC1CCC1 + [H]	456
C-N	[NH2] + O=[C]C(O)C(=O)CC1CCC1	434
C-H	NC(=O)C(O)C(=O)CC1[CH]CC1 + [H]	420
C-H	NC(=O)C(O)C(=O)CC1C[CH]C1 + [H]	419
C-H	NC(=O)C(O)C(=O)C[C]1CCC1 + [H]	408
C-H	NC(=O)C(O)C(=O)[CH]C1CCC1 + [H]	377
C-O	NC(=O)[CH]C(=O)CC1CCC1 + [OH]	376
C-C	NC(=O)C(O)[C]=O + [CH2]C1CCC1	368
C-C	[CH2]C(=O)C(O)C(N)=O + [CH]1CCC1	354
C-H	NC(=O)[C](O)C(=O)CC1CCC1 + [H]	322
C-C	NC(=O)[CH]O + O=[C]CC1CCC1	304
C-C	N[C]=O + O=C([CH]O)CC1CCC1	300

NC(=O)CC(=O)C(O)CO

bond	radicals formed	bond dissociation enthalpy (kJ/mol)
N-H	[NH]C(=O)CC(=O)C(O)CO + [H]	478
O-H	NC(=O)CC(=O)C([O])CO + [H]	458
O-H	NC(=O)CC(=O)C(O)C[O] + [H]	451
C-N	[NH2] + O=[C]CC(=O)C(O)CO	422
C-O	[CH2]C(O)C(=O)CC(N)=O + [OH]	404
C-H	NC(=O)CC(=O)C(O)[CH]O + [H]	399
C-H	NC(=O)[CH]C(=O)C(O)CO + [H]	384
C-O	NC(=O)CC(=O)[CH]CO + [OH]	377
C-C	[CH2]C(N)=O + O=[C]C(O)CO	353
C-C	NC(=O)C[C]=O + O[CH]CO	346
C-C	N[C]=O + [CH2]C(=O)C(O)CO	343
C-H	NC(=O)CC(=O)[C](O)CO + [H]	343
C-C	NC(=O)CC(=O)[CH]O + [CH2]O	291